**Calculated reaction enthalpies from bond strengths (isolated molecules, 298.15 K, bond dissociation enthalpies in kJ/mol, ±3 kJ/mol)**

C=CCC=CC(C=C)OC=C + BrBr (bromine) -> C=COC(Br)C=C + C=CCC=CBr
Broken: C-C in C=CCC=CC(C=C)OC=C 351.9, Br-Br in BrBr (bromine) 192.5
Formed: C-Br in C=COC(Br)C=C 228.5, C-Br in C=CCC=CBr 338.6
ΔH = 544.4 - 567.1 = -22.7 kJ/mol

Cc1ccc(CN(C=O)CC(F)F)cc1 + OO (hydrogen peroxide) -> Cc1ccc(CN(CC(F)F)C(=O)O)cc1 + O (water)
Broken: C-H in Cc1ccc(CN(C=O)CC(F)F)cc1 397.9, O-O in OO (hydrogen peroxide) 209.5
Formed: C-O in Cc1ccc(CN(CC(F)F)C(=O)O)cc1 453.4, H-O in O (water) 496.4
ΔH = 607.4 - 949.8 = -342.4 kJ/mol